Bond strengths (computed, gas phase, 298.15 K, ±2 kJ/mol)

**CCC(O)C(O)C=O**

bond: radicals formed, bond dissociation enthalpy (kJ/mol)
- O-H: CCC(O)C([O])C=O + [H], 456.6
- O-H: CCC([O])C(O)C=O + [H], 447.6
- C-H: [CH2]CC(O)C(O)C=O + [H], 425.3
- C-H: C[CH]C(O)C(O)C=O + [H], 416.0
- C-O: CC[CH]C(O)C=O + [OH], 407.2
- C-H: CC[C](O)C(O)C=O + [H], 394.1
- C-H: CCC(O)C(O)[C]=O + [H], 385.1
- C-C: [CH3] + [CH2]C(O)C(O)C=O, 376.6
- C-O: CCC(O)[CH]C=O + [OH], 373.1
- C-C: [CH2]C + O=CC(O)[CH]O, 358.3
- C-C: CCC(O)[CH]O + [CH]=O, 336.6
- C-H: CCC(O)[C](O)C=O + [H], 335.1
- C-C: CC[CH]O + O=C[CH]O, 289.6

**COCNC(=O)CC(=O)O**

- O-H: COCNC(=O)CC([O])=O + [H], 466.7
- C-O: COCNC(=O)C[C]=O + [OH], 461.3
- N-H: COC[N]C(=O)CC(=O)O + [H], 459.3
- C-N: COC[NH] + O=[C]CC(=O)O, 419.4
- C-N: [CH2]OC + [NH]C(=O)CC(=O)O, 411.5
- C-H: [CH2]OCNC(=O)CC(=O)O + [H], 404.6
- C-H: CO[CH]NC(=O)CC(=O)O + [H], 395.0
- C-H: COCNC(=O)[CH]C(=O)O + [H], 388.7
- C-C: [CH2]C(=O)NCOC + O=[C]O, 372.9
- C-O: [CH3] + [O]CNC(=O)CC(=O)O, 353.2
- C-C: COCN[C]=O + [CH2]C(=O)O, 350.4
- C-O: C[O] + [CH2]NC(=O)CC(=O)O, 347.8

**CCC(O)(C[N+](=O)[O-])OC**

- O-H: CCC([O])(C[N+](=O)[O-])OC + [H], 460.6
- C-H: CCC(O)([CH][N+](=O)[O-])OC + [H], 422.9
- C-H: [CH2]CC(O)(C[N+](=O)[O-])OC + [H], 421.4
- C-H: C[CH]C(O)(C[N+](=O)[O-])OC + [H], 414.3
- C-O: CC[C](C[N+](=O)[O-])OC + [OH], 414.0
- C-H: [CH2]OC(O)(CC)C[N+](=O)[O-] + [H], 406.1
- C-C: [CH3] + [CH2]C(O)(C[N+](=O)[O-])OC, 380.2
- C-C: CC[C](O)OC + [CH2][N+](=O)[O-], 372.0
- C-O: CC[C](O)C[N+](=O)[O-] + C[O], 369.5
- C-C: [CH2]C + CO[C](O)C[N+](=O)[O-], 364.6
- C-O: CCC([O])(O)C[N+](=O)[O-] + [CH3], 362.7
- C-N: [CH2]C(O)(CC)OC + O=[N+][O-], 263.4

**c1cc2oncc2cn1**

- C-H: [c]1noc2ccncc12 + [H], 488.9
- C-H: [c]1cncc2cnoc12 + [H], 485.6
- C-H: [c]1cc2oncc2cn1 + [H], 453.5
- C-H: [c]1nccc2oncc12 + [H], 448.5

**CC(C)C1CCCC(Sc2cnc3ccccc3c2)SC1**

- C-H: CC(C)C1CCCC(Sc2cnc3[c]cccc3c2)SC1 + [H], 481.1
- C-H: CC(C)C1CCCC(Sc2[c]c3ccccc3nc2)SC1 + [H], 473.7
- C-H: CC(C)C1CCCC(Sc2cnc3cc[c]cc3c2)SC1 + [H], 473.0
- C-H: CC(C)C1CCCC(Sc2cnc3ccc[c]c3c2)SC1 + [H], 472.8
- C-H: CC(C)C1CCCC(Sc2cnc3c[c]ccc3c2)SC1 + [H], 471.8
- C-H: CC(C)C1CCCC(Sc2[c]nc3ccccc3c2)SC1 + [H], 442.1
- C-H: [CH2]C(C)C1CCCC(Sc2cnc3ccccc3c2)SC1 + [H], 424.9
- C-H: CC(C)C1CC[CH]C(Sc2cnc3ccccc3c2)SC1 + [H], 406.8
- C-H: CC(C)C1C[CH]CC(Sc2cnc3ccccc3c2)SC1 + [H], 404.4
- C-H: C[C](C)C1CCCC(Sc2cnc3ccccc3c2)SC1 + [H], 402.5
- C-H: CC(C)C1[CH]CCC(Sc2cnc3ccccc3c2)SC1 + [H], 401.5
- C-H: CC(C)[C]1CCCC(Sc2cnc3ccccc3c2)SC1 + [H], 390.6
- C-H: CC(C)C1[CH]SC(Sc2cnc3ccccc3c2)CCC1 + [H], 389.2
- C-S: CC(C)C1CCCC([S])SC1 + [c]1cnc2ccccc2c1, 365.0
- C-C: [CH3] + C[CH]C1CCCC(Sc2cnc3ccccc3c2)SC1, 364.3
- C-H: CC(C)C1CCC[C](Sc2cnc3ccccc3c2)SC1 + [H], 361.1
- C-C: C[CH]C + [CH]1CCCC(Sc2cnc3ccccc3c2)SC1, 345.6
- C-S: CC(C)C1CCC[CH]SC1 + [S]c1cnc2ccccc2c1, 250.4

**CS(=O)(=O)C=CCBr**

- C-H: CS(=O)(=O)[C]=CCBr + [H], 468.3
- C-H: CS(=O)(=O)C=[C]CBr + [H], 453.6
- C-H: [CH2]S(=O)(=O)C=CCBr + [H], 436.0
- C-C: [CH]=CS(C)(=O)=O + [CH2]Br, 420.6
- C-H: CS(=O)(=O)C=C[CH]Br + [H], 355.2
- C-S: C[S](=O)=O + [CH]=CCBr, 338.4
- C-S: [CH3] + O=[S](=O)C=CCBr, 303.0
- C-Br: [CH2]C=CS(C)(=O)=O + [Br], 231.0

**NCC#CCO**

- C-C: [C]#CCN + [CH2]O, 497.1
- C-C: [CH2]N + [C]#CCO, 488.6
- O-H: NCC#CC[O] + [H], 443.8
- N-H: [NH]CC#CCO + [H], 423.9
- C-H: NCC#C[CH]O + [H], 348.6
- C-H: N[CH]C#CCO + [H], 339.3
- C-O: [CH2]C#CCN + [OH], 337.2
- C-N: [NH2] + [CH2]C#CCO, 308.3

**C=CC1COC(C=O)C1**

- C-H: [CH]=CC1COC(C=O)C1 + [H], 468.2
- C-H: C=[C]C1COC(C=O)C1 + [H], 454.6
- C-C: [CH]=C + O=CC1C[CH]CO1, 415.6
- C-H: C=CC1[CH]C(C=O)OC1 + [H], 412.7
- C-H: C=CC1[CH]OC(C=O)C1 + [H], 395.6
- C-H: C=CC1COC([C]=O)C1 + [H], 374.8
- C-H: C=C[C]1COC(C=O)C1 + [H], 351.1
- C-H: C=CC1CO[C](C=O)C1 + [H], 329.0
- C-C: C=CC1C[CH]OC1 + [CH]=O, 325.3